Computed positions (Å), relaxed molecules. Atoms in the order of the SMILES, hydrogens last

**C[S@](=O)[C@@H](Cl)CCOC(F)(F)F**

Double bond: S2=O3

Angles: C1–S2–O3 108°, C1–S2–C4 98°, O3–S2–C4 108°, S2–C4–Cl5 113°, S2–C4–C6 107°, Cl5–C4–C6 111°, C4–C6–C7 113°, C6–C7–O8 107°, C7–O8–C9 115°, O8–C9–F10 112°, O8–C9–F11 113°, O8–C9–F12 108°, F10–C9–F11 107°, F10–C9–F12 108°, F11–C9–F12 108°

atom x y z
C1 -2.497 2.406 0.545
S2 -2.246 1.054 -0.599
O3 -3.322 0.068 -0.366
C4 -0.712 0.380 0.129
Cl5 -0.878 0.023 1.863
C6 -0.371 -0.878 -0.649
C7 0.942 -1.496 -0.241
O8 1.955 -0.493 -0.456
C9 3.200 -0.866 -0.139
F10 3.624 -1.902 -0.872
F11 3.318 -1.230 1.142
F12 4.007 0.155 -0.359
H13 -2.661 2.005 1.541
H14 -1.630 3.065 0.518
H15 -3.380 2.934 0.194
H16 0.055 1.145 0.020
H17 -0.334 -0.618 -1.710
H18 -1.172 -1.604 -0.510
H19 0.939 -1.780 0.809
H20 1.162 -2.366 -0.858

**F/C=C\Br**

Double bond: C2=C3

Angles: F1–C2–C3 123°, C2–C3–Br4 123°

atom x y z
F1 -0.266 -1.707 -0.017
C2 -0.333 -0.459 0.441
C3 0.207 0.569 -0.195
Br4 1.130 0.400 -1.811
H5 -0.869 -0.367 1.374
H6 0.132 1.565 0.207

**O=C(OC[SiH3])OC[C@H]1CO1**

Double bond: O1=C2

Angles: O1–C2–O3 126°, O1–C2–O6 126°, O3–C2–O6 108°, C2–O3–C4 114°, O3–C4–Si5 108°, C2–O6–C7 115°, O6–C7–C8 111°, C7–C8–C9 121°, C7–C8–O10 114°, C9–C8–O10 60°, C8–C9–O10 59°, C8–O10–C9 61°

atom x y z
O1 0.904 -0.082 -0.918
C2 -0.003 0.422 -0.311
O3 -1.296 0.331 -0.622
C4 -1.565 -0.442 -1.810
Si5 -3.428 -0.438 -2.080
O6 0.098 1.176 0.784
C7 1.434 1.351 1.280
C8 1.812 0.219 2.187
C9 2.608 -0.899 1.687
O10 3.207 0.143 2.469
H11 -1.034 -0.004 -2.656
H12 -1.178 -1.453 -1.680
H13 -4.102 -1.059 -0.928
H14 -3.697 -1.221 -3.301
H15 -3.905 0.945 -2.258
H16 2.139 1.423 0.454
H17 1.406 2.289 1.828
H18 1.167 0.063 3.043
H19 2.888 -0.909 0.644
H20 2.545 -1.857 2.188

**COCN(C=O)C(=O)O**

Double bonds: C5=O6, C7=O8

Angles: C1–O2–C3 113°, O2–C3–N4 113°, C3–N4–C5 117°, C3–N4–C7 119°, C5–N4–C7 124°, N4–C5–O6 125°, N4–C7–O8 121°, N4–C7–O9 115°, O8–C7–O9 124°

atom x y z
C1 -0.124 -2.132 0.360
O2 -0.027 -1.510 -0.915
C3 0.753 -0.359 -0.909
N4 0.092 0.765 -0.246
C5 -0.913 1.395 -0.929
O6 -1.598 2.306 -0.497
C7 0.469 1.085 1.092
O8 1.344 0.481 1.644
O9 -0.211 2.072 1.642
H10 0.868 -2.350 0.760
H11 -0.659 -1.500 1.070
H12 -0.676 -3.053 0.211
H13 1.704 -0.506 -0.400
H14 0.912 -0.092 -1.949
H15 -1.053 0.993 -1.937
H16 -0.882 2.403 1.002

**COC(=O)CN(C)C(=O)CNC(C)=O**

Double bonds: C3=O4, C8=O9, C12=O14

Angles: C1–O2–C3 114°, O2–C3–O4 125°, O2–C3–C5 111°, O4–C3–C5 125°, C3–C5–N6 112°, C5–N6–C7 117°, C5–N6–C8 116°, C7–N6–C8 123°, N6–C8–O9 122°, N6–C8–C10 117°, O9–C8–C10 121°, C8–C10–N11 108°, C10–N11–C12 121°, N11–C12–C13 116°, N11–C12–O14 122°, C13–C12–O14 122°

atom x y z
C1 3.790 0.763 -2.873
O2 2.435 1.228 -2.815
C3 1.865 1.122 -1.611
O4 2.417 0.700 -0.630
C5 0.433 1.622 -1.650
N6 -0.241 1.392 -0.399
C7 0.026 2.328 0.679
C8 -0.667 0.119 -0.178
O9 -0.657 -0.729 -1.058
C10 -1.179 -0.200 1.213
N11 -1.650 -1.553 1.217
C12 -2.228 -2.081 2.321
C13 -2.676 -3.516 2.206
O14 -2.369 -1.431 3.346
H15 4.424 1.371 -2.234
H16 3.842 -0.273 -2.551
H17 4.086 0.859 -3.911
H18 0.438 2.689 -1.873
H19 -0.086 1.105 -2.451
H20 -0.711 2.220 1.468
H21 1.025 2.182 1.094
H22 -0.052 3.340 0.287
H23 -0.375 -0.062 1.941
H24 -1.979 0.485 1.497
H25 -1.534 -2.070 0.361
H26 -2.119 -4.110 2.926
H27 -2.529 -3.926 1.210
H28 -3.730 -3.571 2.471

**Br/C=C/C=C/C=C/Cc1ccccc1**

Double bonds: C2=C3, C4=C5, C6=C7
Aromatic bonds: C9:C10, C9:C14, C10:C11, C11:C12, C12:C13, C13:C14

Angles: Br1–C2–C3 122°, C2–C3–C4 123°, C3–C4–C5 123°, C4–C5–C6 124°, C5–C6–C7 123°, C6–C7–C8 126°, C7–C8–C9 114°, C8–C9–C10 121°, C8–C9–C14 121°, C10–C9–C14 119°, C9–C10–C11 121°, C10–C11–C12 120°, C11–C12–C13 120°, C12–C13–C14 120°, C9–C14–C13 121°

atom x y z
Br1 1.119 -5.551 4.280
C2 1.225 -4.108 3.080
C3 0.153 -3.388 2.731
C4 0.226 -2.278 1.807
C5 -0.851 -1.550 1.452
C6 -0.806 -0.436 0.530
C7 -1.895 0.271 0.193
C8 -1.930 1.437 -0.754
C9 -0.593 1.798 -1.338
C10 0.247 2.699 -0.684
C11 1.502 3.003 -1.201
C12 1.934 2.406 -2.381
C13 1.103 1.507 -3.040
C14 -0.150 1.206 -2.520
H15 2.222 -3.928 2.709
H16 -0.814 -3.635 3.149
H17 1.197 -2.032 1.391
H18 -1.818 -1.804 1.877
H19 0.158 -0.179 0.105
H20 -2.848 -0.008 0.631
H21 -2.347 2.300 -0.227
H22 -2.634 1.210 -1.560
H23 -0.085 3.164 0.235
H24 2.141 3.706 -0.685
H25 2.908 2.643 -2.785
H26 1.430 1.042 -3.959
H27 -0.794 0.504 -3.034

**C#CCc1ncccc1B(O)O**

Triple bond: C1#C2
Aromatic bonds: C4:N5, C4:C9, N5:C6, C6:C7, C7:C8, C8:C9

Angles: C1–C2–C3 177°, C2–C3–C4 111°, C3–C4–N5 114°, C3–C4–C9 122°, N5–C4–C9 124°, C4–N5–C6 118°, N5–C6–C7 123°, C6–C7–C8 118°, C7–C8–C9 121°, C4–C9–C8 116°, C4–C9–B10 125°, C8–C9–B10 119°, C9–B10–O11 125°, C9–B10–O12 120°, O11–B10–O12 115°

atom x y z
C1 -1.655 1.811 -2.378
C2 -1.709 1.382 -1.252
C3 -1.700 0.860 0.115
C4 -0.743 -0.307 0.257
N5 -1.335 -1.503 0.270
C6 -0.561 -2.585 0.377
C7 0.820 -2.525 0.484
C8 1.419 -1.274 0.486
C9 0.646 -0.116 0.367
B10 1.373 1.290 0.380
O11 1.039 2.336 -0.408
O12 2.434 1.502 1.211
H13 -1.637 2.185 -3.372
H14 -2.697 0.508 0.376
H15 -1.431 1.668 0.798
H16 -1.075 -3.537 0.377
H17 1.404 -3.430 0.565
H18 2.496 -1.198 0.567
H19 0.327 2.158 -1.031
H20 2.590 0.774 1.811

**CC(=O)[C@H](C=O)CBr**

Double bonds: C2=O3, C5=O6

Angles: C1–C2–O3 124°, C1–C2–C4 116°, O3–C2–C4 120°, C2–C4–C5 108°, C2–C4–C7 110°, C5–C4–C7 111°, C4–C5–O6 123°, C4–C7–Br8 110°

atom x y z
C1 -1.242 -1.570 -0.734
C2 0.091 -0.966 -0.408
O3 1.147 -1.453 -0.743
C4 0.063 0.338 0.400
C5 -0.327 1.459 -0.552
O6 -1.459 1.663 -0.908
C7 1.414 0.595 1.028
Br8 1.345 2.208 2.112
H9 -1.930 -0.803 -1.087
H10 -1.667 -1.987 0.180
H11 -1.122 -2.358 -1.471
H12 -0.725 0.266 1.151
H13 0.514 2.065 -0.930
H14 2.182 0.754 0.278
H15 1.717 -0.211 1.686